Reaction thermochemistry, calculated (isolated molecules, 298.15 K, ±3 kJ/mol)

{"reaction": "CSC1CCCC1O[N+](=O)[O-] + chlorine (ClCl) = CSC1CCC(Cl)C1O[N+](=O)[O-] + hydrogen chloride (Cl)", "type": "chlorination of a saturated carbon", "reaction_enthalpy_kj_per_mol": -117, "gibbs_energy_of_reaction_kj_per_mol": -113}
{"reaction": "CSC1CCCC1O[N+](=O)[O-] + water (O) = CSC1CCCC1O + nitric acid (O[N+](=O)[O-])", "type": "hydrolysis of the nitrate", "reaction_enthalpy_kj_per_mol": 20, "gibbs_energy_of_reaction_kj_per_mol": 13}
{"reaction": "CSC1CCCC1O[N+](=O)[O-] + hydrogen peroxide (OO) = CS(=O)C1CCCC1O[N+](=O)[O-] + water (O)", "type": "oxidation of the sulfur atom with hydrogen peroxide", "reaction_enthalpy_kj_per_mol": -219, "gibbs_energy_of_reaction_kj_per_mol": -212}
{"reaction": "CSC1CCCC1O[N+](=O)[O-] + chlorine (ClCl) = CSC1(Cl)CCCC1O[N+](=O)[O-] + hydrogen chloride (Cl)", "type": "chlorination of a saturated carbon", "reaction_enthalpy_kj_per_mol": -122, "gibbs_energy_of_reaction_kj_per_mol": -117}